Electron affinities of radicals, calculated (gas phase, 298.15 K, machine-learned potential, ±2 kJ/mol)

{"radical": "C=CC=C[S]", "anion": "C=CC=C[S-]", "electron_affinity_kj_per_mol": 218}
{"radical": "CCC([NH])c1ccncc1", "anion": "CCC([NH-])c1ccncc1", "electron_affinity_kj_per_mol": 136}
{"radical": "[C]#Cc1cnccc1CN", "anion": "[C-]#Cc1cnccc1CN", "electron_affinity_kj_per_mol": 348}
{"radical": "C#Cc1cnccc1C[NH]", "anion": "C#Cc1cnccc1C[NH-]", "electron_affinity_kj_per_mol": 126}
{"radical": "[CH2]C(=O)OCC(C)OC", "anion": "[CH2-]C(=O)OCC(C)OC", "electron_affinity_kj_per_mol": 184}